Calculated positions (Å), relaxed molecules. Atoms in the order of the SMILES, hydrogens last

21
C6H10BrF2NO
C 1.409 -1.967 -1.908
C 0.088 -1.481 -1.376
O -0.954 -1.567 -1.988
N 0.147 -0.909 -0.121
C -1.032 -0.644 0.615
Br -1.587 -2.257 1.643
C -0.875 0.502 1.594
C -0.742 1.871 0.930
C 0.509 2.078 0.115
F 0.650 3.401 -0.161
F 1.608 1.706 0.836
H 1.559 -2.994 -1.573
H 2.242 -1.364 -1.553
H 1.376 -1.959 -2.993
H 1.008 -0.989 0.395
H -1.846 -0.502 -0.088
H -1.750 0.516 2.238
H -0.013 0.310 2.236
H -0.737 2.637 1.704
H -1.596 2.070 0.280
H 0.538 1.537 -0.827

Bonds of each atom but hydrogen, with their lengths:
C1: C2 1.505, H12 1.091, H13 1.088, H14 1.086
C2: C1 1.505, O3 1.211, N4 1.380
O3: C2 1.211
N4: C2 1.380, C5 1.415, H15 1.007
C5: N4 1.415, Br6 1.992, C7 1.515, H16 1.085
Br6: C5 1.992
C7: C5 1.515, C8 1.527, H17 1.087, H18 1.092
C8: C7 1.527, C9 1.507, H19 1.089, H20 1.092
C9: C8 1.507, F10 1.359, F11 1.366, H21 1.087
F10: C9 1.359
F11: C9 1.366

Double bond: C2=O3

SMILES: CC(=O)N[C@@H](Br)CCC(F)F

---

33
C10H19NOSSi
C 3.443 0.057 -2.690
C 2.272 0.680 -2.792
C 0.967 0.132 -2.301
N 1.097 -1.094 -1.568
C 0.198 -2.116 -1.731
C 0.278 -3.204 -0.692
O -0.602 -2.144 -2.647
S 0.182 1.440 -1.276
C -1.374 0.661 -1.013
C -1.943 0.555 0.196
Si -1.198 1.015 1.853
C -0.813 2.838 1.960
C 0.355 0.012 2.147
C -2.471 0.567 3.146
H 3.525 -0.924 -2.242
H 4.343 0.512 -3.073
H 2.211 1.657 -3.256
H 0.295 -0.072 -3.134
H 1.599 -1.051 -0.697
H 1.197 -3.169 -0.112
H 0.190 -4.167 -1.186
H -0.570 -3.091 -0.018
H -1.859 0.297 -1.914
H -2.942 0.121 0.196
H -0.420 3.087 2.947
H -0.069 3.128 1.217
H -1.707 3.438 1.793
H 1.145 0.316 1.460
H 0.165 -1.053 2.009
H 0.719 0.158 3.166
H -2.709 -0.498 3.111
H -3.398 1.120 2.992
H -2.108 0.795 4.149

Bonds of each atom but hydrogen, with their lengths:
C1: C2 1.330, H15 1.082, H16 1.079
C2: C1 1.330, C3 1.498, H17 1.083
C3: C2 1.498, N4 1.434, S8 1.838, H18 1.090
N4: C3 1.434, C5 1.371, H19 1.006
C5: N4 1.371, C6 1.507, O7 1.216
C6: C5 1.507, H20 1.087, H21 1.086, H22 1.089
O7: C5 1.216
S8: C3 1.838, C9 1.760
C9: S8 1.760, C10 1.340, H23 1.086
C10: C9 1.340, Si11 1.874, H24 1.089
Si11: C10 1.874, C12 1.866, C13 1.872, C14 1.869
C12: Si11 1.866, H25 1.091, H26 1.091, H27 1.090
C13: Si11 1.872, H28 1.090, H29 1.091, H30 1.092
C14: Si11 1.869, H31 1.092, H32 1.090, H33 1.091

Double bonds: C1=C2, C5=O7, C9=C10

SMILES: C=C[C@@H](NC(C)=O)S/C=C\[Si](C)(C)C

---

20
C7H10O2S
C -0.375 3.129 2.498
C -0.413 2.181 1.389
C -0.446 1.405 0.465
C -0.490 0.469 -0.627
C -1.720 -0.363 -0.870
C -0.492 -1.009 -0.300
S 0.405 -2.084 -1.353
C 2.070 -1.890 -0.803
O 0.314 -1.561 -2.686
O 0.000 -3.430 -1.078
H 0.242 2.750 3.311
H 0.041 4.080 2.172
H -1.375 3.310 2.886
H 0.058 0.739 -1.520
H -2.550 -0.240 -0.195
H -1.955 -0.584 -1.899
H -0.491 -1.308 0.737
H 2.141 -2.212 0.233
H 2.365 -0.851 -0.918
H 2.674 -2.531 -1.440

Bonds of each atom but hydrogen, with their lengths:
C1: C2 1.459, H11 1.089, H12 1.088, H13 1.088
C2: C1 1.459, C3 1.207
C3: C2 1.207, C4 1.439
C4: C3 1.439, C5 1.505, C6 1.514, H14 1.082
C5: C4 1.505, C6 1.500, H15 1.077, H16 1.078
C6: C4 1.514, C5 1.500, S7 1.752, H17 1.079
S7: C6 1.752, C8 1.764, O9 1.435, O10 1.432
C8: S7 1.764, H18 1.087, H19 1.086, H20 1.087
O9: S7 1.435
O10: S7 1.432

Double bonds: S7=O9, S7=O10
Triple bond: C2#C3

SMILES: CC#C[C@@H]1C[C@H]1S(C)(=O)=O

---

17
C6H9FS
C -2.322 -0.311 1.812
C -1.149 -0.175 1.176
C -1.114 -0.071 -0.278
C -0.074 0.072 -1.119
S 1.634 0.186 -0.754
C 2.266 0.355 -2.432
C 0.140 -0.128 1.942
F -0.086 -0.243 3.301
H -2.372 -0.390 2.885
H -3.244 -0.344 1.250
H -2.088 -0.119 -0.752
H -0.286 0.128 -2.179
H 3.348 0.423 -2.351
H 2.007 -0.516 -3.027
H 1.884 1.261 -2.896
H 0.798 -0.945 1.647
H 0.659 0.817 1.772

Bonds of each atom but hydrogen, with their lengths:
C1: C2 1.341, H9 1.077, H10 1.080
C2: C1 1.341, C3 1.458, C7 1.500
C3: C2 1.458, C4 1.345, H11 1.084
C4: C3 1.345, S5 1.750, H12 1.082
S5: C4 1.750, C6 1.801
C6: S5 1.801, H13 1.087, H14 1.086, H15 1.087
C7: C2 1.500, F8 1.382, H16 1.090, H17 1.091
F8: C7 1.382

Double bonds: C1=C2, C3=C4

SMILES: C=C(/C=C\SC)CF